Enthalpies of isomers (computed, isolated molecules, 298.15 K, ±0.3 kcal/mol)

**C11H16O3S**

isomer	enthalpy above the lowest of these (kcal/mol)
C[S@](=O)C[C@H](O)[C@@H](O)Cc1ccccc1	10.6
CC(C)COc1cccc(S(C)(=O)=O)c1	8.5
CS(=O)(=O)C[C@H](O)CCc1ccccc1	0.0
Cc1ccc(COCOC[S@](C)=O)cc1	33.0
CC(C)c1cc(C2CC2)oc1S(C)(=O)=O	37.1

**C18H32N2S3**

isomer	enthalpy above the lowest of these (kcal/mol)
CS[C@]1(/C(=N/C2CCCC2)N(C)C)CCS[C@@H]2CCSCC[C@H]21	0.8
CS[C@]1(/C(=N/C2CCCC2)N(C)C)CCS[C@@H]2CCSCC[C@@H]21	6.8
CS[C@]1(/C(=N/C2CCCC2)N(C)C)CCS[C@H]2CCSCC[C@@H]21	0.1
CS[C@]1(/C(=N\C2CCCC2)N(C)C)CCS[C@H]2CCSCC[C@H]21	0.0

**C17H33N3O3**

isomer	enthalpy above the lowest of these (kcal/mol)
CO[C@H](N[C@]12CCNC[C@@]1(OC)CCCOC2)[C@H]1CCCCN1	1.5
CO[C@H](N[C@]12CCNC[C@]1(OC)CCCOC2)[C@@H]1CCCCN1	0.1
CO[C@H](N[C@@]12CCNC[C@]1(OC)CCCOC2)[C@@H]1CCCCN1	0.0
CO[C@H](N[C@]12CCNC[C@@]1(OC)CCCOC2)[C@@H]1CCCCN1	0.2